Calculated electron affinities of radicals (isolated molecules, 298.15 K, from a machine-learned potential, ±0.02 eV)

radical,anion,electron affinity (eV)
[O]Cc1csc(C=O)n1,O=Cc1nc(C[O-])cs1,2.534